**Computed conformers of CO/C=C/C(=O)CCO (gas phase, atoms numbered as in the SMILES, hydrogens last, ±0.4 kJ/mol)**

conformer,shape,ΔE (kJ/mol)
1,C1-O2-C3-C4 0°; C3-C4-C5-O6 1°; C4-C5-C7-C8 -175°; C5-C7-C8-O9 -63°; C7-C8-O9-H19 65°; hydrogen bond O9-H···O6 2.12 Å,0.0
2,C1-O2-C3-C4 0°; C3-C4-C5-O6 179°; C4-C5-C7-C8 -176°; C5-C7-C8-O9 -64°; C7-C8-O9-H19 66°; hydrogen bond O9-H···O6 2.12 Å,0.6
3,C1-O2-C3-C4 -178°; C3-C4-C5-O6 1°; C4-C5-C7-C8 -175°; C5-C7-C8-O9 -63°; C7-C8-O9-H19 64°; hydrogen bond O9-H···O6 2.11 Å,7.4
4,C1-O2-C3-C4 -178°; C3-C4-C5-O6 -179°; C4-C5-C7-C8 176°; C5-C7-C8-O9 64°; C7-C8-O9-H19 -66°; hydrogen bond O9-H···O6 2.12 Å,10.9
5,C1-O2-C3-C4 0°; C3-C4-C5-O6 1°; C4-C5-C7-C8 180°; C5-C7-C8-O9 180°; C7-C8-O9-H19 179°,12.0

19
CO/C=C/C(=O)CCO conformer 1, 0.0 kJ/mol
C -1.8832 -2.9947 0.3998
O -2.4789 -1.7820 0.8403
C -1.7472 -0.6768 0.6934
C -0.5104 -0.5694 0.1778
C 0.1192 0.7577 0.1175
O -0.4289 1.7690 0.5309
C 1.4997 0.8146 -0.4986
C 2.1189 2.1970 -0.4125
O 1.3762 3.1543 -1.1393
H -2.6024 -3.7773 0.6111
H -0.9566 -3.1832 0.9419
H -1.6802 -2.9527 -0.6704
H -2.2645 0.2026 1.0511
H 0.0427 -1.4175 -0.1958
H 1.4135 0.5039 -1.5435
H 2.1309 0.0725 -0.0017
H 2.2092 2.4912 0.6365
H 3.1171 2.1829 -0.8452
H 0.5249 3.2080 -0.6932

19
CO/C=C/C(=O)CCO conformer 2, 0.6 kJ/mol
C 2.5374 -2.2557 1.1539
O 2.6428 -0.8874 0.7821
C 1.5095 -0.2858 0.4080
C 0.2815 -0.8274 0.3412
C -0.8898 -0.0643 -0.0954
O -1.9819 -0.6126 -0.1492
C -0.7451 1.3937 -0.4876
C -2.0869 2.0284 -0.8104
O -2.6983 1.4372 -1.9375
H 3.5381 -2.5689 1.4273
H 2.1742 -2.8519 0.3171
H 1.8645 -2.3695 2.0036
H 1.6966 0.7459 0.1459
H 0.0880 -1.8584 0.5955
H -0.0899 1.4575 -1.3593
H -0.2582 1.9390 0.3247
H -1.9438 3.0803 -1.0500
H -2.7401 1.9662 0.0638
H -2.8985 0.5337 -1.6735

19
CO/C=C/C(=O)CCO conformer 3, 7.4 kJ/mol
C 3.0900 2.5119 0.4113
O 2.2199 1.6031 1.0803
C 1.3323 0.9962 0.2853
C 0.4073 0.1477 0.7542
C -0.5241 -0.4891 -0.1836
O -0.4831 -0.2925 -1.3909
C -1.5615 -1.4080 0.4216
C -2.3948 -2.1166 -0.6295
O -3.1526 -1.2089 -1.4033
H 3.7856 2.8766 1.1582
H 2.5250 3.3460 -0.0029
H 3.6367 2.0043 -0.3826
H 1.3867 1.2115 -0.7773
H 0.3387 -0.0696 1.8106
H -2.2040 -0.8062 1.0703
H -1.0509 -2.1283 1.0669
H -1.7419 -2.7181 -1.2680
H -3.1052 -2.7866 -0.1491
H -2.5040 -0.6733 -1.8715

19
CO/C=C/C(=O)CCO conformer 4, 10.9 kJ/mol
C -1.0962 1.0598 -3.3510
O -1.0833 -0.1662 -2.6282
C -0.5922 -0.0767 -1.3835
C -0.4702 -1.1524 -0.5937
C 0.0599 -1.0813 0.7672
O 0.1701 -2.1022 1.4318
C 0.4796 0.2570 1.3481
C 0.8990 0.1354 2.8028
O 2.0509 -0.6660 2.9589
H -1.5666 0.8497 -4.3045
H -1.6737 1.8148 -2.8175
H -0.0803 1.4187 -3.5152
H -0.3038 0.9173 -1.0574
H -0.7590 -2.1305 -0.9518
H -0.3465 0.9662 1.2548
H 1.3129 0.6485 0.7599
H 1.1498 1.1197 3.1936
H 0.0673 -0.2604 3.3913
H 1.7825 -1.5518 2.6945